# Reaction thermochemistry (calculated, isolated molecules, 298.15 K, ±3 kJ/mol)

| reaction | type | ΔH (kJ/mol) | Gibbs energy of reaction (kJ/mol) | log10 K |
| --- | --- | --- | --- | --- |
| CN(C)CC(C)(C)CO + methane, C ⇌ CC(C)CN(C)C + ethanol, CCO | exchange of groups with methane | 26 | 12 | -2.1 |
| CN(C)CC(C)(C)CO + chlorine, ClCl ⇌ CN(C)CC(C)(C)C(O)Cl + hydrogen chloride, Cl | chlorination of a saturated carbon | -153 | -149 | 26.2 |
| CN(C)CC(C)(C)Cc1ccccc1 + methane, C ⇌ ethane, CC + CC(Cc1ccccc1)CN(C)C | exchange of groups with methane | 9 | 2 | -0.4 |
| CN(C)CC(C)(C)Cc1ccccc1 + chlorine, ClCl ⇌ CN(CCl)CC(C)(C)Cc1ccccc1 + hydrogen chloride, Cl | chlorination of a saturated carbon | -149 | -149 | 26.0 |
| CN(C)CC(C)(C)N + chlorine, ClCl ⇌ CN(C)C(Cl)C(C)(C)N + hydrogen chloride, Cl | chlorination of a saturated carbon | -143 | -139 | 24.3 |
| CN(C)CC(C)(C)N + chlorine, ClCl ⇌ CN(C)CC(C)(N)CCl + hydrogen chloride, Cl | chlorination of a saturated carbon | -126 | -123 | 21.5 |